Bond lengths and angles, calculated (gas phase, atoms numbered as in the SMILES, hydrogens last)

O=C/C=C\CC(F)F:

bond: length (Å)
- O1=C2: 1.214
- C2-C3: 1.473
- C3=C4: 1.342
- C4-C5: 1.498
- C5-C6: 1.509
- C6-F7: 1.364
- C6-F8: 1.357

angle: value (degrees)
- O1-C2-C3: 124.7
- C2-C3-C4: 124.7
- C3-C4-C5: 126.1
- C4-C5-C6: 111.2
- C5-C6-F7: 109.9
- C5-C6-F8: 109.6
- F7-C6-F8: 106.8

O=C/C=C/CC1CC1:

bond: length (Å)
- O1=C2: 1.212
- C2-C3: 1.465
- C3=C4: 1.338
- C4-C5: 1.496
- C5-C6: 1.503
- C6-C7: 1.501
- C7-C8: 1.505
- C8-C6: 1.502

angle: value (degrees)
- O1-C2-C3: 124.4
- C2-C3-C4: 119.9
- C3-C4-C5: 126.1
- C4-C5-C6: 115.0
- C5-C6-C7: 119.0
- C5-C6-C8: 119.3
- C7-C6-C8: 60.2
- C6-C7-C8: 60.0
- C7-C8-C6: 59.9

O=C/C=C/CCc1ccccc1:

bond: length (Å)
- O1=C2: 1.212
- C2-C3: 1.466
- C3=C4: 1.338
- C4-C5: 1.492
- C5-C6: 1.539
- C6-C7: 1.505
- C7:C8: 1.394
- C8:C9: 1.392
- C9:C10: 1.390
- C10:C11: 1.391
- C11:C12: 1.390
- C12:C7: 1.396

angle: value (degrees)
- O1-C2-C3: 124.2
- C2-C3-C4: 120.5
- C3-C4-C5: 124.9
- C4-C5-C6: 112.2
- C5-C6-C7: 112.5
- C6-C7-C8: 121.1
- C6-C7-C12: 120.3
- C8-C7-C12: 118.5
- C7-C8-C9: 120.8
- C8-C9-C10: 120.1
- C9-C10-C11: 119.6
- C10-C11-C12: 120.1
- C11-C12-C7: 120.9

O=CC/C=C/C(=O)O:

bond: length (Å)
- O1=C2: 1.205
- C2-C3: 1.509
- C3-C4: 1.490
- C4=C5: 1.333
- C5-C6: 1.477
- C6=O7: 1.204
- C6-O8: 1.350

angle: value (degrees)
- O1-C2-C3: 124.3
- C2-C3-C4: 113.5
- C3-C4-C5: 123.7
- C4-C5-C6: 120.3
- C5-C6-O7: 126.1
- C5-C6-O8: 111.2
- O7-C6-O8: 122.7

O=CC/C=C/C1CC1:

bond: length (Å)
- O1=C2: 1.206
- C2-C3: 1.507
- C3-C4: 1.493
- C4=C5: 1.333
- C5-C6: 1.480
- C6-C7: 1.510
- C7-C8: 1.504
- C8-C6: 1.499

angle: value (degrees)
- O1-C2-C3: 124.6
- C2-C3-C4: 113.7
- C3-C4-C5: 123.7
- C4-C5-C6: 125.3
- C5-C6-C7: 119.0
- C5-C6-C8: 121.3
- C7-C6-C8: 60.0
- C6-C7-C8: 59.7
- C7-C8-C6: 60.4

O=CC/C=C/C1CCC1:

bond: length (Å)
- O1=C2: 1.206
- C2-C3: 1.510
- C3-C4: 1.501
- C4=C5: 1.335
- C5-C6: 1.485
- C6-C7: 1.551
- C7-C8: 1.543
- C8-C9: 1.543
- C9-C6: 1.551

angle: value (degrees)
- O1-C2-C3: 124.5
- C2-C3-C4: 109.7
- C3-C4-C5: 124.4
- C4-C5-C6: 124.9
- C5-C6-C7: 118.6
- C5-C6-C9: 118.7
- C7-C6-C9: 87.5
- C6-C7-C8: 88.5
- C7-C8-C9: 88.0
- C8-C9-C6: 88.5